# Tautomeric equilibria, computed (isolated molecules, 298.15 K, ±1.7 kJ/mol)

tautomer A	tautomer B	ΔH (A to B) (kJ/mol)	ΔG (A to B) (kJ/mol)	B at equilibrium (%)
CN(C=C(O)O)[N+](=O)[O-]	CN(CC(=O)O)[N+](=O)[O-]	-89.3	-90.4	>99